Distorted molecules, calculated positions (Å) and forces (eV/Å, ±0.009). Atoms in the order of the SMILES, hydrogens last

**C=CC[C@@H](CC=O)Cc1ccccc1**

Energy above the relaxed shape: 0.161 eV

{"atoms": ["C", "C", "C", "C", "C", "C", "O", "C", "C", "C", "C", "C", "C", "C", "H", "H", "H", "H", "H", "H", "H", "H", "H", "H", "H", "H", "H", "H", "H", "H"],
 "positions": [[-2.563, -2.085, 1.051], [-1.709, -1.36, 1.771], [-0.273, -1.124, 1.42], [0.122, 0.356, 1.466], [1.631, 0.504, 1.342], [2.405, 0.073, 2.558], [1.91, -0.255, 3.61], [-0.62, 1.206, 0.418], [-0.263, 0.894, -1.011], [-0.953, -0.089, -1.723], [-0.607, -0.4, -3.033], [0.437, 0.271, -3.659], [1.124, 1.263, -2.968], [0.773, 1.57, -1.657], [-2.255, -2.559, 0.126], [-3.583, -2.239, 1.37], [-2.052, -0.91, 2.699], [0.351, -1.658, 2.141], [-0.058, -1.538, 0.432], [-0.166, 0.74, 2.45], [1.916, 1.547, 1.162], [2.021, -0.047, 0.481], [3.504, 0.092, 2.445], [-0.404, 2.258, 0.617], [-1.692, 1.067, 0.56], [-1.776, -0.604, -1.244], [-1.157, -1.163, -3.567], [0.707, 0.031, -4.677], [1.927, 1.803, -3.449], [1.356, 2.433, -1.081]],
 "forces": [[0.006, -0.016, -0.026], [0.009, 0.014, 0.017], [-0.013, -0.013, 0.011], [-0.014, -0.003, 0.01], [0.019, 0.013, 0.017], [-0.042, -0.002, 0.03], [0.026, 0.007, -0.038], [0.006, 0.005, 0.017], [0.05, 0.096, 0.094], [0.009, -0.005, -0.034], [-0.005, -0.016, -0.01], [-0.031, -0.016, 0.034], [0.07, 0.102, 0.072], [1.226, 1.802, 1.163], [-0.006, 0.006, 0.013], [-0.003, 0.004, 0.006], [0.008, -0.004, -0.014], [-0.003, 0.004, -0.004], [0.002, -0.001, 0.0], [0.006, -0.004, -0.013], [0.0, -0.003, 0.006], [0.002, -0.005, -0.011], [0.001, -0.002, 0.001], [0.001, -0.006, -0.01], [-0.009, -0.004, -0.001], [0.005, 0.006, 0.0], [0.004, 0.01, 0.005], [0.005, 0.007, -0.005], [0.005, -0.003, -0.009], [-1.333, -1.971, -1.321]]}

**O=C[C@@H](O)CC(=O)CBr**

Energy above the relaxed shape: 0.225 eV

{"atoms": ["O", "C", "C", "O", "C", "C", "O", "C", "Br", "H", "H", "H", "H", "H", "H", "H"],
 "positions": [[-1.287, 1.211, -1.222], [-1.742, 0.108, -1.033], [-1.331, -0.783, 0.127], [-1.197, -2.097, -0.296], [-0.139, -0.19, 0.866], [1.033, 0.006, -0.067], [1.282, -0.792, -0.949], [1.885, 1.237, 0.092], [2.579, 1.333, 1.903], [-2.484, -0.338, -1.716], [-2.184, -0.84, 0.807], [-0.265, -2.074, -0.807], [0.166, -0.876, 1.657], [-0.409, 0.757, 1.332], [1.283, 2.129, -0.061], [2.729, 1.202, -0.586]],
 "forces": [[0.02, 0.055, -0.014], [0.007, -0.03, -0.009], [-0.779, 0.548, 0.525], [3.709, -0.47, -2.096], [0.097, -0.087, -0.026], [-0.05, 0.076, 0.091], [-0.069, -0.133, -0.055], [0.006, -0.016, 0.001], [-0.003, -0.001, -0.011], [-0.002, 0.005, 0.013], [-0.076, 0.426, 0.124], [-2.854, -0.368, 1.468], [-0.002, 0.001, 0.004], [-0.008, -0.013, -0.012], [0.0, -0.003, -0.003], [0.003, 0.008, -0.001]]}